# Proton affinities of CN(C)CC(=O)NCCO, computed (gas phase, 298.15 K, machine-learned potential, ±0.02 eV)

ion formed,atom,proton affinity (eV)
C[NH+](C)CC(=O)NCCO,N,10.083
CN(C)CC(=[OH+])NCCO,O,9.771